Calculated reaction enthalpies from bond strengths (gas phase, 298.15 K, bond dissociation enthalpies in kJ/mol, from a machine-learned potential, ±2 kJ/mol)

C=CCC#CCCc1ccccc1 + Cl (hydrogen chloride) -> C=CCC#CCCc1ccc(Cl)cc1 + [H][H] (hydrogen)
Broken: C-H in C=CCC#CCCc1ccccc1 472, Cl-H in Cl (hydrogen chloride) 431
Formed: C-Cl in C=CCC#CCCc1ccc(Cl)cc1 403, H-H in [H][H] (hydrogen) 435
ΔH = 903 - 838 = 65 kJ/mol

CC1(CO)COCSC1 + Br (hydrogen bromide) -> OCBr + CC1COCSC1
Broken: C-C in CC1(CO)COCSC1 356, Br-H in Br (hydrogen bromide) 365
Formed: C-Br in OCBr 287, C-H in CC1COCSC1 407
ΔH = 721 - 694 = 27 kJ/mol

NC(=O)C1CCc2nocc2C1 + Cl (hydrogen chloride) -> NC(=O)C1CCc2noc(Cl)c2C1 + [H][H] (hydrogen)
Broken: C-H in NC(=O)C1CCc2nocc2C1 495, Cl-H in Cl (hydrogen chloride) 431
Formed: C-Cl in NC(=O)C1CCc2noc(Cl)c2C1 419, H-H in [H][H] (hydrogen) 435
ΔH = 926 - 854 = 72 kJ/mol

N#Cc1cc(C=O)no1 + CCl (chloromethane) -> CC(=O)c1cc(C#N)on1 + Cl (hydrogen chloride)
Broken: C-H in N#Cc1cc(C=O)no1 391, C-Cl in CCl (chloromethane) 350
Formed: C-C in CC(=O)c1cc(C#N)on1 377, H-Cl in Cl (hydrogen chloride) 431
ΔH = 741 - 808 = -67 kJ/mol

CC(C)COCC(C)C + ClCl (chlorine) -> Cl (hydrogen chloride) + CC(C)COCC(C)(C)Cl
Broken: H-C in CC(C)COCC(C)C 410, Cl-Cl in ClCl (chlorine) 242
Formed: H-Cl in Cl (hydrogen chloride) 431, C-Cl in CC(C)COCC(C)(C)Cl 361
ΔH = 652 - 792 = -140 kJ/mol